Bond strengths of N#CCBCCO (computed, isolated molecules, 298.15 K, machine-learned potential, ±1.8 kJ/mol)

bond,radicals formed,bond dissociation enthalpy (kJ/mol)
C-C,[C]#N + [CH2]BCCO,485
C-B,[BH]CC#N + [CH2]CO,444
O-H,N#CCBCC[O] + [H] (hydrogen atom),440
B-H,N#CC[B]CCO + [H] (hydrogen atom),437
C-B,[CH2]C#N + [BH]CCO,411
C-O,[CH2]CBCC#N + [OH] (hydroxyl radical),393
C-H,N#CCB[CH]CO + [H] (hydrogen atom),380
C-H,N#C[CH]BCCO + [H] (hydrogen atom),374
C-H,N#CCBC[CH]O + [H] (hydrogen atom),363
C-C,[CH2]BCC#N + [CH2]O,327